Enthalpies of homolysis, calculated (gas phase, 298.15 K, some bonds left out, ±0.6 kcal/mol)

**Cc1ccc2cccc(Br)c2c1**

bond: radicals formed; enthalpy of homolysis (kcal/mol)
- C-Br: Cc1ccc2ccc[c]c2c1 + bromine atom ([Br]); 82.4
- C-H: [CH2]c1ccc2cccc(Br)c2c1 + hydrogen atom ([H]); 88.9
- C-C: methyl radical ([CH3]) + Brc1cccc2cc[c]cc12; 104.0
- C-H: Cc1[c]cc2cccc(Br)c2c1 + hydrogen atom ([H]); 112.8
- C-H: Cc1ccc2c[c]cc(Br)c2c1 + hydrogen atom ([H]); 113.0
- C-H: Cc1c[c]c2cccc(Br)c2c1 + hydrogen atom ([H]); 113.0
- C-H: Cc1[c]c2c(Br)cccc2cc1 + hydrogen atom ([H]); 113.2
- C-H: Cc1ccc2[c]ccc(Br)c2c1 + hydrogen atom ([H]); 113.5
- C-H: Cc1ccc2cc[c]c(Br)c2c1 + hydrogen atom ([H]); 113.7

**CC(=O)C1CCC(C(F)(F)F)CC1C(C)(C)C**

- C-C: acetyl radical (C[C]=O) + CC(C)(C)C1[CH]CCC(C(F)(F)F)C1; 79.3
- C-C: CC(=O)C1[CH]CC(C(F)(F)F)CC1 + tert-butyl radical (C[C](C)C); 81.3
- C-C: C[C](C)C1CC(C(F)(F)F)CCC1C(C)=O + methyl radical ([CH3]); 82.4
- C-C: methyl radical ([CH3]) + CC(C)(C)C1CC(C(F)(F)F)CCC1[C]=O; 84.2
- C-H: CC(=O)[C]1CCC(C(F)(F)F)CC1C(C)(C)C + hydrogen atom ([H]); 89.2
- C-H: CC(=O)C1CCC(C(F)(F)F)C[C]1C(C)(C)C + hydrogen atom ([H]); 95.0
- C-H: [CH2]C(=O)C1CCC(C(F)(F)F)CC1C(C)(C)C + hydrogen atom ([H]); 96.1
- C-H: CC(=O)C1CCC(C(F)(F)F)[CH]C1C(C)(C)C + hydrogen atom ([H]); 98.3
- C-H: CC(=O)C1CC[C](C(F)(F)F)CC1C(C)(C)C + hydrogen atom ([H]); 99.6
- C-H: [CH2]C(C)(C)C1CC(C(F)(F)F)CCC1C(C)=O + hydrogen atom ([H]); 100.2
- C-H: CC(=O)C1C[CH]C(C(F)(F)F)CC1C(C)(C)C + hydrogen atom ([H]); 100.3
- C-C: CC(=O)C1CC[CH]CC1C(C)(C)C + F[C](F)F; 101.1
- C-F: CC(=O)C1CCC([C](F)F)CC1C(C)(C)C + fluorine atom ([F]); 127.9